**Computed bond dissociation enthalpy by substituent (gas phase, 298.15 K, machine-learned potential, ±0.02 eV)**

substituent: molecule; product; bond dissociation enthalpy (eV)
- aminomethyl: NCC(N)C(=O)NCF; NCC(N)C(=O)N[CH]F + [H]; 4.231
- benzyl: NC(Cc1ccccc1)C(=O)NCF; NC(Cc1ccccc1)C(=O)N[CH]F + [H]; 4.260
- ethyl: CCC(N)C(=O)NCF; CCC(N)C(=O)N[CH]F + [H]; 4.261
- acetyl: CC(=O)C(N)C(=O)NCF; CC(=O)C(N)C(=O)N[CH]F + [H]; 4.266
- mercapto: NC(S)C(=O)NCF; NC(S)C(=O)N[CH]F + [H]; 4.267
- H: NCC(=O)NCF; NCC(=O)N[CH]F + [H]; 4.268
- cyclopropyl: NC(C(=O)NCF)C1CC1; NC(C(=O)N[CH]F)C1CC1 + [H]; 4.268
- methylthio: CSC(N)C(=O)NCF; CSC(N)C(=O)N[CH]F + [H]; 4.269
- dimethylamino: CN(C)C(N)C(=O)NCF; CN(C)C(N)C(=O)N[CH]F + [H]; 4.269
- amino: NC(N)C(=O)NCF; NC(N)C(=O)N[CH]F + [H]; 4.272
- ethynyl: C#CC(N)C(=O)NCF; C#CC(N)C(=O)N[CH]F + [H]; 4.272
- isopropyl: CC(C)C(N)C(=O)NCF; CC(C)C(N)C(=O)N[CH]F + [H]; 4.273
- phenyl: NC(C(=O)NCF)c1ccccc1; NC(C(=O)N[CH]F)c1ccccc1 + [H]; 4.274
- trifluoromethyl: NC(C(=O)NCF)C(F)(F)F; NC(C(=O)N[CH]F)C(F)(F)F + [H]; 4.274
- carbamoyl: NC(=O)C(N)C(=O)NCF; NC(=O)C(N)C(=O)N[CH]F + [H]; 4.275
- vinyl: C=CC(N)C(=O)NCF; C=CC(N)C(=O)N[CH]F + [H]; 4.275
- methyl: CC(N)C(=O)NCF; CC(N)C(=O)N[CH]F + [H]; 4.276
- methoxy: COC(N)C(=O)NCF; COC(N)C(=O)N[CH]F + [H]; 4.276
- 4-pyridyl: NC(C(=O)NCF)c1ccncc1; NC(C(=O)N[CH]F)c1ccncc1 + [H]; 4.278
- cyano: N#CC(N)C(=O)NCF; N#CC(N)C(=O)N[CH]F + [H]; 4.278
- methoxycarbonyl: COC(=O)C(N)C(=O)NCF; COC(=O)C(N)C(=O)N[CH]F + [H]; 4.279
- formyl: NC(C=O)C(=O)NCF; NC(C=O)C(=O)N[CH]F + [H]; 4.281
- chloro: NC(Cl)C(=O)NCF; NC(Cl)C(=O)N[CH]F + [H]; 4.286
- acetamido: CC(=O)NC(N)C(=O)NCF; CC(=O)NC(N)C(=O)N[CH]F + [H]; 4.288
- fluoro: NC(F)C(=O)NCF; NC(F)C(=O)N[CH]F + [H]; 4.289
- hydroxy: NC(O)C(=O)NCF; NC(O)C(=O)N[CH]F + [H]; 4.290
- methylsulfonyl: CS(=O)(=O)C(N)C(=O)NCF; CS(=O)(=O)C(N)C(=O)N[CH]F + [H]; 4.290
- acetoxy: CC(=O)OC(N)C(=O)NCF; CC(=O)OC(N)C(=O)N[CH]F + [H]; 4.290
- tert-butyl: CC(C)(C)C(N)C(=O)NCF; CC(C)(C)C(N)C(=O)N[CH]F + [H]; 4.291
- carboxy: NC(C(=O)O)C(=O)NCF; NC(C(=O)O)C(=O)N[CH]F + [H]; 4.296
- hydroxymethyl: NC(CO)C(=O)NCF; NC(CO)C(=O)N[CH]F + [H]; 4.299
- nitro: NC(C(=O)NCF)[N+](=O)[O-]; NC(C(=O)N[CH]F)[N+](=O)[O-] + [H]; 4.322
- bromo: NC(Br)C(=O)NCF; NC(Br)C(=O)N[CH]F + [H]; 4.335